## Computed geometry and vibrations of C[C@@H](c1ccnc2ccccc12)[C@@H]1CC[C@H]2CCN[C@H]21, C18H22N2 (isolated molecules, Å, at the energy minimum)

Harmonic vibrations (cm^-1): 37, 42, 55, 85, 136, 159, 176, 189, 204, 205, 244, 262, 284, 354, 374, 414, 429, 468, 478, 491, 521, 528, 558, 568, 599, 617, 635, 686, 718, 728, 781, 808, 809, 826, 836, 854, 866, 870, 889, 896, 910, 928, 959, 969, 980, 981, 987, 994, 1003, 1015, 1022, 1038, 1044, 1061, 1071, 1102, 1115, 1129, 1138, 1154, 1159, 1182, 1190, 1201, 1219, 1234, 1245, 1267, 1273, 1279, 1296, 1303, 1315, 1318, 1332, 1338, 1345, 1353, 1366, 1375, 1386, 1399, 1408, 1416, 1431, 1461, 1462, 1494, 1496, 1496, 1505, 1508, 1512, 1513, 1551, 1613, 1634, 1661, 3000, 3026, 3035, 3040, 3041, 3044, 3070, 3070, 3092, 3095, 3097, 3103, 3114, 3115, 3123, 3157, 3182, 3194, 3201, 3204, 3211, 3500
Zero-point energy: 10.013 eV
Entropy at 298.15 K (vibrations below 60 cm^-1 counted as 60): 533.0 J/(mol K)
Rotational constants (GHz): 0.549, 0.263, 0.216

42
C[C@@H](c1ccnc2ccccc12)[C@@H]1CC[C@H]2CCN[C@H]21 C18H22N2
C -2.046 1.373 1.855
C -1.007 0.961 0.813
C 0.401 1.000 1.362
C 0.687 0.545 2.628
C 2.004 0.601 3.127
N 3.028 1.082 2.462
C 2.781 1.542 1.203
C 3.883 2.066 0.483
C 3.723 2.539 -0.792
C 2.450 2.504 -1.403
C 1.365 2.007 -0.728
C 1.494 1.517 0.600
C -1.375 -0.393 0.187
C -1.432 -1.621 1.093
C -1.628 -2.748 0.079
C -0.677 -2.389 -1.074
C -1.240 -2.590 -2.486
C -1.801 -1.208 -2.837
N -0.870 -0.239 -2.243
C -0.469 -0.844 -0.966
H -3.035 1.400 1.397
H -2.090 0.674 2.689
H -1.827 2.362 2.256
H -1.071 1.687 0.002
H -0.090 0.148 3.264
H 2.209 0.236 4.127
H 4.842 2.073 0.980
H 4.568 2.938 -1.334
H 2.330 2.874 -2.411
H 0.405 1.973 -1.223
H -2.377 -0.261 -0.239
H -2.224 -1.575 1.840
H -0.480 -1.750 1.615
H -2.662 -2.736 -0.276
H -1.434 -3.738 0.489
H 0.269 -2.914 -0.948
H -0.441 -2.842 -3.185
H -1.988 -3.382 -2.530
H -2.783 -1.072 -2.378
H -1.908 -1.030 -3.905
H -0.055 -0.180 -2.842
H 0.568 -0.591 -0.753